Conformers (computed, gas phase, atoms numbered as in the SMILES, hydrogens last, ±0.1 kcal/mol)

NC(=O)CNC(=O)[C@H](N)c1ccncc1

conformer,shape,ΔE (kcal/mol)
1,H16-N1-C2-O3 -176°; N1-C2-C4-N5 -67°; C2-C4-N5-C6 82°; C4-N5-C6-O7 -3°; N5-C6-C8-N9 23°; hydrogen bond N1-H···O7 2.03 Å,0.00
2,H16-N1-C2-O3 177°; N1-C2-C4-N5 68°; C2-C4-N5-C6 -83°; C4-N5-C6-O7 1°; N5-C6-C8-N9 142°; hydrogen bond N1-H···O7 2.05 Å,1.40
3,H16-N1-C2-O3 -9°; N1-C2-C4-N5 -167°; C2-C4-N5-C6 75°; C4-N5-C6-O7 18°; N5-C6-C8-N9 30°; hydrogen bond N5-H···N9 2.16 Å,1.71
4,H16-N1-C2-O3 10°; N1-C2-C4-N5 163°; C2-C4-N5-C6 -65°; C4-N5-C6-O7 -19°; N5-C6-C8-N9 -18°; hydrogen bond N5-H···N9 2.13 Å,2.40
5,H16-N1-C2-O3 2°; N1-C2-C4-N5 -179°; C2-C4-N5-C6 179°; C4-N5-C6-O7 3°; N5-C6-C8-N9 -147°,2.52

N[C@H](B(O)O)C(=O)NCOc1ccccc1

conformer,shape,ΔE (kcal/mol)
1,H17-N1-C2-B3 150°; N1-C2-B3-O4 -21°; C2-B3-O4-H20 -174°; C2-B3-O5-H21 165°; N1-C2-C6-O7 15°,0.00
2,H17-N1-C2-B3 63°; N1-C2-B3-O4 90°; C2-B3-O4-H20 -174°; C2-B3-O5-H21 -6°; N1-C2-C6-O7 65°; hydrogen bond O5-H···O7 1.97 Å,1.13
3,H17-N1-C2-B3 70°; N1-C2-B3-O4 94°; C2-B3-O4-H20 -174°; C2-B3-O5-H21 -5°; N1-C2-C6-O7 49°; hydrogen bond O5-H···O7 2.08 Å,2.40
4,H17-N1-C2-B3 35°; N1-C2-B3-O4 -33°; C2-B3-O4-H20 -166°; C2-B3-O5-H21 172°; N1-C2-C6-O7 -133°,5.20
5,H17-N1-C2-B3 152°; N1-C2-B3-O4 -67°; C2-B3-O4-H20 3°; C2-B3-O5-H21 11°; N1-C2-C6-O7 26°,6.97

N[C@H](B(O)O)C(=O)NCc1ccc([N+](=O)[O-])cc1

conformer,shape,ΔE (kcal/mol)
1,H19-N1-C2-B3 -14°; N1-C2-B3-O4 19°; C2-B3-O4-H22 179°; C2-B3-O5-H23 5°; N1-C2-C6-O7 -180°; hydrogen bond N1-H···O4 2.28 Å; hydrogen bond O5-H···O7 1.90 Å; hydrogen bond N8-H···N1 2.13 Å,0.00
2,H19-N1-C2-B3 -171°; N1-C2-B3-O4 -178°; C2-B3-O4-H22 9°; C2-B3-O5-H23 -10°; N1-C2-C6-O7 -167°; hydrogen bond O4-H···O7 2.15 Å,6.07
3,H19-N1-C2-B3 -173°; N1-C2-B3-O4 3°; C2-B3-O4-H22 -9°; C2-B3-O5-H23 9°; N1-C2-C6-O7 -168°; hydrogen bond O5-H···O7 2.15 Å,6.98
4,H19-N1-C2-B3 -180°; N1-C2-B3-O4 -18°; C2-B3-O4-H22 -1°; C2-B3-O5-H23 178°; N1-C2-C6-O7 -158°; hydrogen bond O4-H···N1 2.26 Å,7.63
5,H19-N1-C2-B3 -177°; N1-C2-B3-O4 -22°; C2-B3-O4-H22 -1°; C2-B3-O5-H23 178°; N1-C2-C6-O7 -161°; hydrogen bond O4-H···N1 2.29 Å,7.64